Molecules relaxed and distorted: computed positions (Å); atoms in the order of the SMILES, hydrogens last

COC(Cl)(CC(C)(C)C)OC

11.624 eV higher:
28
positions
C -0.333 -2.483 1.815
O 0.031 -1.676 0.676
C 0.760 -0.706 0.890
Cl 2.259 -0.956 1.636
C 0.997 0.049 -0.427
C -0.135 0.398 -1.213
C 0.487 0.999 -2.496
C -0.841 -0.731 -2.087
C -0.981 1.390 -0.554
O 0.116 -0.031 1.835
C 0.799 1.026 2.382
H 0.479 -2.712 2.582
H -1.227 -2.106 2.656
H -0.652 -3.382 1.582
H 1.592 -0.677 -0.833
H 1.570 0.933 -0.213
H -0.464 1.570 -3.206
H 1.226 0.629 -3.116
H 0.856 2.168 -2.275
H -0.418 -1.399 -2.359
H -1.734 -0.296 -2.556
H -1.373 -1.290 -0.942
H -1.836 1.624 -1.277
H -1.885 1.108 0.404
H -0.495 2.455 -0.295
H -0.114 1.685 3.076
H 0.840 1.911 1.503
H 1.484 0.971 2.889

Relaxed:
28
positions
C -0.343 -2.588 1.846
O 0.036 -1.839 0.691
C 0.690 -0.676 0.917
Cl 2.412 -1.089 1.603
C 0.961 0.029 -0.405
C -0.234 0.459 -1.282
C 0.381 1.188 -2.481
C -1.029 -0.736 -1.806
C -1.179 1.420 -0.565
O 0.019 0.034 1.881
C 0.601 1.241 2.351
H 0.527 -2.771 2.474
H -1.108 -2.066 2.413
H -0.730 -3.527 1.465
H 1.590 -0.650 -0.980
H 1.576 0.905 -0.187
H -0.403 1.520 -3.162
H 1.053 0.531 -3.035
H 0.947 2.064 -2.161
H -0.373 -1.462 -2.287
H -1.753 -0.390 -2.546
H -1.566 -1.244 -1.011
H -1.960 1.744 -1.254
H -1.655 0.951 0.295
H -0.652 2.313 -0.222
H -0.111 1.651 3.058
H 0.756 1.954 1.543
H 1.547 1.035 2.848

C=C(C)CBCC#N

Relaxed:
18
positions
C -1.293 -0.986 0.089
C 0.042 -1.108 0.013
C 0.804 -2.108 0.826
C 0.865 -0.140 -0.818
B 0.640 0.962 0.254
C -0.335 2.199 0.066
C -1.134 2.189 -1.151
N -1.756 2.126 -2.123
H -1.871 -1.637 0.729
H -1.831 -0.274 -0.522
H 1.290 -2.825 0.163
H 0.154 -2.647 1.511
H 1.590 -1.618 1.400
H 0.411 0.057 -1.785
H 1.881 -0.507 -0.928
H 1.216 0.902 1.296
H 0.312 3.084 0.050
H -0.987 2.328 0.930

1.858 eV higher:
18
positions
C -1.293 -0.986 0.089
C 0.042 -1.108 0.013
C 0.804 -2.108 0.826
C 0.865 -0.140 -0.818
B 0.640 0.962 0.254
C -0.335 2.199 0.066
C -1.134 2.189 -1.151
N -1.880 2.113 -2.318
H -1.871 -1.637 0.729
H -1.831 -0.274 -0.522
H 1.290 -2.825 0.163
H 0.154 -2.647 1.511
H 1.590 -1.618 1.400
H 0.411 0.057 -1.785
H 1.881 -0.507 -0.928
H 1.216 0.902 1.296
H 0.312 3.084 0.050
H -0.987 2.328 0.930